Bonds broken and formed (computed, gas phase, 298.15 K, bond dissociation enthalpies in kcal/mol, ±0.5 kcal/mol)

NCC=Cc1ccccc1 + Br → BrC=Cc1ccccc1 + CN; broken C-C in NCC=Cc1ccccc1 93.7, Br-H in Br 87.2; formed C-Br in BrC=Cc1ccccc1 79.9, C-H in CN 92.7; ΔH 180.9 - 172.6 = 8.3 kcal/mol